Calculated reaction energies (isolated molecules, 298.15 K, ±4 kJ/mol):

reaction                                                                                    ΔH (kJ/mol)  ΔG (kJ/mol)
O=[N+]([O-])c1cnc2cc(C(F)(F)F)ccc2c1 + O -> FC(F)(F)c1ccc2cccnc2c1 + O[N+](=O)[O-]          114.8        108.8
O=[N+]([O-])c1ccc2ccc(C(F)(F)F)cc2n1 + O -> FC(F)(F)c1ccc2cccnc2c1 + O[N+](=O)[O-]          116.4        110.7
FC(F)(F)c1cc(Cl)c2cccnc2c1 + Cl -> FC(F)(F)c1ccc2cccnc2c1 + ClCl                            118.7        116.3
Cc1ccc2cccnc2c1 + FC(F)F -> FC(F)(F)c1ccc2cccnc2c1 + C                                      -19.5        -10.4
Fc1ccc2ccc(-c3ccccc3)c(Cl)c2n1 + Cl -> Fc1ccc2ccc(-c3ccccc3)cc2n1 + ClCl                    105.1        102.2
O=[N+]([O-])c1ccc(-c2ccc3ccc(F)nc3c2)cc1 + O -> Fc1ccc2ccc(-c3ccccc3)cc2n1 + O[N+](=O)[O-]  126.9        120.2
Fc1nc2cc(-c3ccccc3)ccc2cc1Cl + Cl -> Fc1ccc2ccc(-c3ccccc3)cc2n1 + ClCl                      108.7        105.9
O=[N+]([O-])c1cccc(-c2ccc3ccc(F)nc3c2)c1 + O -> Fc1ccc2ccc(-c3ccccc3)cc2n1 + O[N+](=O)[O-]  126.8        119.7
O=[N+]([O-])c1cccc(-c2ccc3ccc(F)cc3n2)c1 + O -> Fc1ccc2ccc(-c3ccccc3)nc2c1 + O[N+](=O)[O-]  128.5        121.3
O=[N+]([O-])c1c(F)ccc2ccc(-c3ccccc3)nc12 + O -> Fc1ccc2ccc(-c3ccccc3)nc2c1 + O[N+](=O)[O-]  87.5         82.3
Fc1ccc2ccc(-c3cccc(Cl)c3)nc2c1 + Cl -> Fc1ccc2ccc(-c3ccccc3)nc2c1 + ClCl                    123.0        120.0
Fc1ccc2cc(Cl)c(-c3ccccc3)nc2c1 + Cl -> Fc1ccc2ccc(-c3ccccc3)nc2c1 + ClCl                    106.5        104.3
Fc1cc(Cl)c2ccc(Cc3ccccc3)nc2c1 + Cl -> Fc1ccc2ccc(Cc3ccccc3)nc2c1 + ClCl                    119.3        116.3
Fc1ccc2ccc(Cc3ccccc3)nc2c1Cl + Cl -> Fc1ccc2ccc(Cc3ccccc3)nc2c1 + ClCl                      105.1        102.3
Cc1ccc2ccc(F)cc2n1 + Cc1ccccc1 -> Fc1ccc2ccc(Cc3ccccc3)nc2c1 + C                            -11.8        4.9
O=[N+]([O-])c1cc2ccc(F)cc2nc1Cc1ccccc1 + O -> Fc1ccc2ccc(Cc3ccccc3)nc2c1 + O[N+](=O)[O-]    110.2        102.7
O=[N+]([O-])c1c(Cl)ccc2ccc(F)nc12 + O -> Fc1ccc2ccc(Cl)cc2n1 + O[N+](=O)[O-]                85.7         81.0
O=[N+]([O-])c1cc(Cl)cc2nc(F)ccc12 + O -> Fc1ccc2ccc(Cl)cc2n1 + O[N+](=O)[O-]                104.0        98.3
Fc1ccc2cc(Cl)c(Cl)cc2n1 + Cl -> Fc1ccc2ccc(Cl)cc2n1 + ClCl                                  110.8        108.5
Fc1ccc2c(Cl)cc(Cl)cc2n1 + Cl -> Fc1ccc2ccc(Cl)cc2n1 + ClCl                                  118.3        116.1
Fc1ccc2cc(Cl)c(S)cc2n1 + Cl -> Fc1ccc2ccc(S)cc2n1 + ClCl                                    118.1        114.7
O=[N+]([O-])c1cc(F)nc2cc(S)ccc12 + O -> Fc1ccc2ccc(S)cc2n1 + O[N+](=O)[O-]                  98.6         92.8
Fc1ccc2ccc(S)c(Cl)c2n1 + Cl -> Fc1ccc2ccc(S)cc2n1 + ClCl                                    114.8        111.7
O=[N+]([O-])c1c(S)ccc2ccc(F)nc12 + O -> Fc1ccc2ccc(S)cc2n1 + O[N+](=O)[O-]                  95.7         89.6